**Bonds broken and formed (calculated, gas phase, 298.15 K, bond dissociation enthalpies in kJ/mol, ±2 kJ/mol)**

C=CC(O)OC=CO + CCl (chloromethane) → CO (methanol) + C=CC(Cl)OC=CO; broken O-C in C=CC(O)OC=CO 353, C-Cl in CCl (chloromethane) 350; formed O-C in CO (methanol) 384, C-Cl in C=CC(Cl)OC=CO 286; ΔH 703 - 670 = 33 kJ/mol

O=C(O)Cc1ncccn1 + [H][H] (hydrogen) → O (water) + O=CCc1ncccn1; broken O-C in O=C(O)Cc1ncccn1 456, H-H in [H][H] (hydrogen) 435; formed O-H in O (water) 496, C-H in O=CCc1ncccn1 373; ΔH 891 - 869 = 22 kJ/mol

COC(=O)CNS(=O)(=O)CCO + CCl (chloromethane) → CCO (ethanol) + COC(=O)CNS(=O)(=O)CCl; broken C-C in COC(=O)CNS(=O)(=O)CCO 378, C-Cl in CCl (chloromethane) 350; formed C-C in CCO (ethanol) 364, C-Cl in COC(=O)CNS(=O)(=O)CCl 344; ΔH 728 - 708 = 20 kJ/mol